Computed geometry (gas phase, Å, at the energy minimum)

**C[C@@H]1[C@@H](CO)[C@H](OC(=O)c2cnon2)[C@@H]1S(=O)(=O)Nc1cnsc1, C12H14N4O6S2**

38
C[C@@H]1[C@@H](CO)[C@H](OC(=O)c2cnon2)[C@@H]1S(=O)(=O)Nc1cnsc1
C -2.53 0.96 2.57
C -1.54 1.33 1.49
C -1.87 0.99 0.01
C -2.59 2.00 -0.85
O -1.81 3.16 -1.10
C -0.36 0.79 -0.18
O 0.13 -0.25 -1.04
C 0.12 0.03 -2.33
O -0.31 1.04 -2.84
C 0.74 -1.05 -3.12
C 0.83 -1.17 -4.53
N 1.47 -2.26 -4.82
O 1.79 -2.83 -3.61
N 1.34 -2.07 -2.58
C -0.19 0.55 1.32
S -0.26 -1.15 1.84
O -0.10 -1.12 3.26
O -1.37 -1.80 1.23
N 1.06 -1.87 1.20
C 2.36 -1.36 1.45
C 2.89 -1.08 2.73
N 4.13 -0.64 2.75
S 4.72 -0.58 1.22
C 3.29 -1.12 0.47
H -3.42 1.59 2.47
H -2.83 -0.08 2.49
H -2.11 1.13 3.56
H -1.28 2.39 1.56
H -2.37 0.02 -0.02
H -3.49 2.33 -0.34
H -2.89 1.54 -1.79
H -1.22 2.95 -1.83
H 0.11 1.73 -0.46
H 0.45 -0.52 -5.30
H 0.70 0.97 1.79
H 0.89 -2.12 0.23
H 2.35 -1.19 3.66
H 3.18 -1.25 -0.59

Rotational constants (GHz): 0.213, 0.201, 0.127

**C[C@@H]1[C@@H](CO)[C@H](OC(=O)c2cnon2)[C@H]1S(=O)(=O)Nc1cnsc1, C12H14N4O6S2**

38
C[C@@H]1[C@@H](CO)[C@H](OC(=O)c2cnon2)[C@H]1S(=O)(=O)Nc1cnsc1
C -0.86 -2.69 -2.77
C -0.14 -1.50 -2.17
C 0.81 -1.73 -0.96
C 2.29 -1.86 -1.20
O 2.69 -0.78 -2.03
C 0.29 -0.41 -0.38
O -0.03 -0.34 1.01
C 0.98 -0.02 1.82
O 2.12 0.15 1.47
C 0.55 0.12 3.23
C 1.33 0.57 4.32
N 0.60 0.56 5.39
O -0.64 0.11 4.98
N -0.65 -0.16 3.65
C -0.96 -0.55 -1.25
S -1.66 0.88 -2.00
O -0.60 1.62 -2.60
O -2.81 0.47 -2.74
N -2.25 1.80 -0.77
C -1.41 2.42 0.19
C -1.66 2.38 1.58
N -0.80 3.02 2.35
S 0.37 3.67 1.40
C -0.27 3.13 -0.08
H -1.59 -2.36 -3.51
H -0.15 -3.35 -3.27
H -1.37 -3.26 -2.00
H 0.38 -0.91 -2.92
H 0.44 -2.56 -0.35
H 2.82 -1.84 -0.25
H 2.49 -2.82 -1.69
H 3.64 -0.67 -1.95
H 0.91 0.43 -0.67
H 2.36 0.89 4.33
H -1.75 -1.08 -0.73
H -3.14 1.47 -0.43
H -2.49 1.86 2.05
H 0.17 3.34 -1.04

Rotational constants (GHz): 0.301, 0.176, 0.142

**C[C@@H]1[C@@H](CO)C[C@@H](O)[C@@H]1NC(=O)COC(=O)c1ccnnc1, C14H19N3O5**

41
C[C@@H]1[C@@H](CO)C[C@@H](O)[C@@H]1NC(=O)COC(=O)c1ccnnc1
C -0.62 1.28 -1.18
C -1.35 -0.03 -1.45
C -2.64 -0.21 -0.62
C -3.89 0.21 -1.38
O -4.03 -0.40 -2.65
C -2.66 -1.71 -0.21
C -1.61 -2.39 -1.07
O -2.23 -2.67 -2.33
C -0.54 -1.31 -1.23
N 0.27 -1.23 -0.03
C 1.31 -2.07 0.17
O 1.60 -2.98 -0.59
C 2.11 -1.82 1.44
O 2.78 -0.54 1.41
C 2.08 0.50 1.85
O 0.94 0.46 2.24
C 2.88 1.76 1.82
C 2.32 2.94 2.25
C 3.11 4.08 2.18
N 4.36 4.08 1.72
N 4.90 2.94 1.30
C 4.19 1.82 1.34
H -0.35 1.38 -0.12
H 0.30 1.35 -1.77
H -1.25 2.12 -1.44
H -1.64 -0.04 -2.50
H -2.59 0.41 0.28
H -4.77 0.01 -0.76
H -3.86 1.29 -1.57
H -3.63 -1.28 -2.62
H -3.64 -2.18 -0.34
H -2.39 -1.82 0.84
H -1.21 -3.30 -0.63
H -1.58 -3.04 -2.92
H 0.13 -1.53 -2.06
H 0.06 -0.56 0.69
H 1.48 -1.88 2.33
H 2.91 -2.56 1.48
H 1.30 2.96 2.63
H 2.74 5.04 2.51
H 4.69 0.93 0.98

Rotational constants (GHz): 0.519, 0.143, 0.123

**C[C@@H]1[C@@H]2CNO[C@@H]2S[C@H]1CS[C@@H]1C[C@@H]2CNCCC[C@H]21, C15H26N2OS2**

46
C[C@@H]1[C@@H]2CNO[C@@H]2S[C@H]1CS[C@@H]1C[C@@H]2CNCCC[C@H]21
C 2.63 -2.98 -0.08
C 3.05 -1.54 0.18
C 3.26 -1.21 1.65
C 2.06 -1.48 2.60
N 1.62 -0.19 3.12
O 2.80 0.62 3.05
C 3.40 0.31 1.81
S 2.54 1.07 0.39
C 2.04 -0.51 -0.36
C 2.04 -0.42 -1.88
S 1.01 0.88 -2.57
C -0.64 0.31 -2.13
C -1.78 0.92 -2.98
C -2.67 0.89 -1.72
C -3.61 2.03 -1.42
N -4.25 1.83 -0.12
C -3.34 1.78 1.03
C -2.71 0.40 1.22
C -1.41 0.13 0.45
C -1.38 0.85 -0.88
H 1.65 -3.20 0.34
H 2.59 -3.20 -1.15
H 3.35 -3.67 0.36
H 4.00 -1.35 -0.33
H 4.15 -1.72 2.03
H 1.22 -1.96 2.10
H 2.37 -2.11 3.43
H 1.01 0.24 2.43
H 4.42 0.68 1.86
H 1.04 -0.77 -0.02
H 1.74 -1.38 -2.31
H 3.05 -0.20 -2.23
H -0.67 -0.78 -2.17
H -2.10 0.37 -3.87
H -1.54 1.95 -3.26
H -3.20 -0.06 -1.65
H -3.03 2.97 -1.47
H -4.40 2.09 -2.17
H -4.92 2.56 0.03
H -3.95 2.00 1.90
H -2.56 2.55 0.98
H -3.47 -0.33 0.94
H -2.52 0.25 2.29
H -0.55 0.45 1.04
H -1.30 -0.95 0.29
H -1.05 1.89 -0.74

Rotational constants (GHz): 0.441, 0.190, 0.156

**C[C@@H]1[C@@H]2CNO[C@H]2S[C@@H]1CS[C@@H]1C[C@@H]2CNCCC[C@@H]21, C15H26N2OS2**

46
C[C@@H]1[C@@H]2CNO[C@H]2S[C@@H]1CS[C@@H]1C[C@@H]2CNCCC[C@@H]21
C 1.41 2.47 2.09
C 0.27 1.56 2.54
C 0.25 1.28 4.03
C 0.32 2.25 5.20
N 0.96 1.42 6.28
O 1.28 0.12 5.70
C 1.48 0.45 4.34
S 1.45 -0.86 3.10
C 0.35 0.12 1.97
C 0.86 -0.01 0.55
S -0.30 0.79 -0.59
C 0.56 0.50 -2.15
C -0.20 1.17 -3.31
C -0.65 -0.23 -3.82
C -2.12 -0.53 -3.57
N -2.57 -1.84 -4.01
C -2.18 -2.96 -3.17
C -0.69 -3.19 -2.90
C -0.04 -2.11 -2.05
C 0.37 -0.88 -2.85
H 2.38 2.01 2.27
H 1.37 3.42 2.63
H 1.32 2.69 1.03
H -0.68 2.00 2.22
H -0.59 0.61 4.23
H -0.65 2.58 5.53
H 0.94 3.12 4.98
H 1.87 1.81 6.47
H 2.40 1.02 4.24
H -0.64 -0.33 2.03
H 1.85 0.46 0.45
H 0.96 -1.06 0.29
H 1.60 0.81 -2.01
H -1.00 1.84 -3.02
H 0.47 1.69 -4.00
H -0.43 -0.41 -4.87
H -2.35 -0.43 -2.51
H -2.71 0.23 -4.10
H -2.26 -2.01 -4.96
H -2.68 -2.82 -2.20
H -2.61 -3.86 -3.61
H -0.16 -3.30 -3.86
H -0.60 -4.15 -2.39
H -0.74 -1.81 -1.26
H 0.84 -2.52 -1.55
H 1.29 -1.11 -3.39

Rotational constants (GHz): 0.721, 0.116, 0.109

**C[C@@H]1[C@H](Cc2ccnnn2)NCC[C@@H]1P(C)C, C12H21N4P**

38
C[C@@H]1[C@H](Cc2ccnnn2)NCC[C@@H]1P(C)C
C 1.37 1.55 -0.84
C 0.54 0.80 0.21
C 0.41 -0.69 -0.10
C 1.77 -1.37 -0.27
C 1.63 -2.86 -0.36
C 1.74 -3.56 -1.55
C 1.54 -4.92 -1.46
N 1.26 -5.53 -0.30
N 1.17 -4.80 0.80
N 1.35 -3.50 0.79
N -0.38 -0.88 -1.31
C -1.75 -0.39 -1.15
C -1.73 1.10 -0.85
C -0.88 1.38 0.39
P -0.89 3.19 0.81
C -2.59 3.29 1.51
C 0.04 3.12 2.40
H 1.33 2.62 -0.67
H 2.41 1.24 -0.80
H 1.00 1.35 -1.84
H 1.05 0.88 1.17
H -0.08 -1.16 0.77
H 2.26 -0.99 -1.16
H 2.38 -1.13 0.60
H 1.97 -3.07 -2.48
H 1.60 -5.58 -2.32
H -0.41 -1.86 -1.55
H -2.26 -0.91 -0.32
H -2.30 -0.60 -2.06
H -2.75 1.44 -0.70
H -1.33 1.63 -1.71
H -1.33 0.85 1.24
H -2.71 4.25 2.00
H -2.79 2.50 2.23
H -3.33 3.24 0.71
H -0.10 4.06 2.93
H 1.10 3.00 2.21
H -0.31 2.30 3.04

Rotational constants (GHz): 1.050, 0.184, 0.180